Bond strengths of Cc1cncc(O)c1, calculated (isolated molecules, 298.15 K, machine-learned potential, ±1.9 kJ/mol)

bond: radicals formed | bond dissociation enthalpy (kJ/mol)
O-H: Cc1cncc([O])c1 + [H] | 368
C-H: [CH2]c1cncc(O)c1 + [H] | 377
C-C: [CH3] + Oc1c[c]cnc1 | 434
C-H: Cc1cn[c]c(O)c1 + [H] | 444
C-H: Cc1[c]ncc(O)c1 + [H] | 452
C-O: Cc1c[c]cnc1 + [OH] | 465
C-H: Cc1[c]c(O)cnc1 + [H] | 473